Conformers (calculated, gas phase, atoms numbered as in the SMILES, hydrogens last, ±0.004 eV)

COCC(O)(O)C(C)(C)C

conformer: shape, ΔE (eV)
1: C1-O2-C3-C4 -180°; O2-C3-C4-O5 -60°; C3-C4-O5-H16 45°; C3-C4-O6-H17 -44°; C3-C4-C7-C8 -180°; hydrogen bond O5-H···O2 2.20 Å; hydrogen bond O6-H···O2 2.18 Å, 0.000
2: C1-O2-C3-C4 -97°; O2-C3-C4-O5 -43°; C3-C4-O5-H16 37°; C3-C4-O6-H17 -162°; C3-C4-C7-C8 -55°; hydrogen bond O5-H···O2 2.06 Å, 0.012
3: C1-O2-C3-C4 179°; O2-C3-C4-O5 -42°; C3-C4-O5-H16 39°; C3-C4-O6-H17 -160°; C3-C4-C7-C8 68°; hydrogen bond O5-H···O2 2.03 Å, 0.025

COCC(O)(O)C(F)F

1: C1-O2-C3-C4 -91°; O2-C3-C4-O5 -43°; C3-C4-O5-H15 36°; C3-C4-O6-H16 -178°; C3-C4-C7-F8 -168°; hydrogen bond O5-H···O2 2.08 Å, 0.000
2: C1-O2-C3-C4 178°; O2-C3-C4-O5 45°; C3-C4-O5-H15 -42°; C3-C4-O6-H16 178°; C3-C4-C7-F8 168°; hydrogen bond O5-H···O2 2.08 Å, 0.015
3: C1-O2-C3-C4 -180°; O2-C3-C4-O5 63°; C3-C4-O5-H15 -44°; C3-C4-O6-H16 43°; C3-C4-C7-F8 59°; hydrogen bond O5-H···O2 2.27 Å; hydrogen bond O6-H···O2 2.26 Å, 0.032
4: C1-O2-C3-C4 93°; O2-C3-C4-O5 42°; C3-C4-O5-H15 -32°; C3-C4-O6-H16 159°; C3-C4-C7-F8 59°; hydrogen bond O5-H···O2 2.07 Å, 0.046
5: C1-O2-C3-C4 178°; O2-C3-C4-O5 77°; C3-C4-O5-H15 -169°; C3-C4-O6-H16 38°; C3-C4-C7-F8 -178°; hydrogen bond O6-H···O2 2.08 Å, 0.066

17
COCC(O)(O)C(F)F conformer 1, 0.000 eV
C 0.2951 -1.1896 2.1026
O 1.1146 -0.8534 0.9888
C 0.7726 0.3745 0.3847
C -0.2407 0.1396 -0.7338
O 0.1209 -0.9780 -1.4841
O -1.5009 -0.0050 -0.1427
C -0.2478 1.3006 -1.7223
F -1.3198 1.1816 -2.5432
F -0.3754 2.4726 -1.0551
H 0.6765 -2.1284 2.4925
H -0.7473 -1.3021 1.8106
H 0.3728 -0.4208 2.8736
H 1.6872 0.7804 -0.0464
H 0.3685 1.0827 1.1080
H 0.4985 -1.6039 -0.8523
H -2.1282 -0.1834 -0.8508
H 0.6535 1.3326 -2.3303

17
COCC(O)(O)C(F)F conformer 2, 0.015 eV
C 0.6403 2.4818 0.8079
O -0.0205 1.5066 0.0312
C 0.3164 0.2012 0.4315
C -0.4901 -0.7442 -0.4459
O -0.4554 -0.3411 -1.7814
O -1.7862 -0.7774 0.0670
C 0.1250 -2.1410 -0.4428
F -0.7492 -3.0136 -0.9988
F 0.3466 -2.5428 0.8314
H 0.3676 2.3881 1.8616
H 1.7257 2.3898 0.7117
H 0.3268 3.4534 0.4399
H 0.0631 0.0284 1.4790
H 1.3881 0.0220 0.2864
H -0.5509 0.6186 -1.7715
H -2.3065 -1.3457 -0.5090
H 1.0594 -2.1840 -0.9981

17
COCC(O)(O)C(F)F conformer 3, 0.032 eV
C 1.7641 -1.6748 -0.8908
O 0.9495 -0.5192 -0.9074
C 0.1474 -0.4206 0.2542
C -0.6565 0.8548 0.0623
O -1.4862 0.7475 -1.0573
O 0.1920 1.9629 -0.0109
C -1.5891 1.1337 1.2323
F -0.8737 1.2419 2.3756
F -2.4467 0.0996 1.3939
H 2.4407 -1.6591 -0.0333
H 1.1522 -2.5785 -0.8447
H 2.3428 -1.6753 -1.8092
H 0.7677 -0.3454 1.1503
H -0.5224 -1.2793 0.3386
H -0.9633 0.3490 -1.7599
H 0.9365 1.7135 -0.5674
H -2.1548 2.0493 1.0736

17
COCC(O)(O)C(F)F conformer 4, 0.046 eV
C 0.3021 -2.1398 -1.1059
O 1.1033 -1.0150 -0.7671
C 0.4041 0.2119 -0.7941
C -0.1331 0.5245 0.5996
O 0.8154 0.2355 1.5720
O -1.3052 -0.2327 0.7930
C -0.4717 2.0030 0.7641
F -1.3934 2.3600 -0.1618
F 0.6233 2.7683 0.5552
H -0.1107 -2.0200 -2.1094
H -0.5123 -2.2783 -0.3971
H 0.9606 -3.0029 -1.0903
H -0.4174 0.1930 -1.5103
H 1.1175 0.9827 -1.0765
H 1.3239 -0.5112 1.2279
H -1.4415 -0.2972 1.7428
H -0.8649 2.2183 1.7579

COCC(O)(O)[C@H]1CO1

1: C1-O2-C3-C4 90°; O2-C3-C4-O5 46°; C3-C4-O5-H15 -41°; C3-C4-O6-H16 -170°; C3-C4-C7-C8 83°; hydrogen bond O5-H···O2 2.15 Å, 0.000
2: C1-O2-C3-C4 179°; O2-C3-C4-O5 -75°; C3-C4-O5-H15 -171°; C3-C4-O6-H16 -47°; C3-C4-C7-C8 83°; hydrogen bond O6-H···O2 2.14 Å, 0.017
3: C1-O2-C3-C4 -91°; O2-C3-C4-O5 64°; C3-C4-O5-H15 -161°; C3-C4-O6-H16 -74°; C3-C4-C7-C8 82°; hydrogen bond O5-H···O9 2.10 Å, 0.050
4: C1-O2-C3-C4 -178°; O2-C3-C4-O5 -175°; C3-C4-O5-H15 -78°; C3-C4-O6-H16 -159°; C3-C4-C7-C8 81°; hydrogen bond O6-H···O9 2.09 Å, 0.052
5: C1-O2-C3-C4 -177°; O2-C3-C4-O5 -77°; C3-C4-O5-H15 163°; C3-C4-O6-H16 -35°; C3-C4-C7-C8 -135°; hydrogen bond O6-H···O2 2.04 Å, 0.074

19
COCC(O)(O)[C@H]1CO1 conformer 1, 0.000 eV
C -1.1470 -1.6364 1.8759
O -0.2547 -1.9235 0.8077
C -0.3331 -1.0047 -0.2598
C 0.6288 0.1611 -0.0540
O 1.8781 -0.3255 0.3469
O 0.0691 1.0131 0.9092
C 0.8641 0.9119 -1.3453
C -0.0730 1.9380 -1.7912
O 1.1758 2.2937 -1.1809
H -0.9159 -0.6816 2.3448
H -2.1777 -1.6188 1.5140
H -1.0352 -2.4417 2.5957
H -1.3507 -0.6276 -0.3848
H -0.0338 -1.5438 -1.1584
H 1.6966 -1.0384 0.9716
H 0.6129 1.8102 0.9072
H 1.4795 0.3934 -2.0696
H -0.1409 2.1708 -2.8449
H -0.9429 2.1498 -1.1842

19
COCC(O)(O)[C@H]1CO1 conformer 2, 0.017 eV
C 2.5178 1.2532 -1.1343
O 1.8374 0.2095 -0.4752
C 0.4845 0.5218 -0.2540
C -0.1547 -0.6713 0.4375
O -0.3305 -1.6647 -0.5296
O 0.6492 -1.1097 1.4978
C -1.4811 -0.2900 1.0572
C -2.6965 -0.2582 0.2502
O -2.4262 -1.3533 1.1368
H 2.0893 1.4340 -2.1235
H 2.4730 2.1793 -0.5541
H 3.5534 0.9464 -1.2423
H -0.0331 0.7136 -1.1983
H 0.3990 1.4061 0.3891
H -0.8691 -2.3481 -0.1139
H 1.5471 -1.1553 1.1506
H -1.4102 0.3189 1.9498
H -3.5175 0.3754 0.5565
H -2.6317 -0.5077 -0.8002

19
COCC(O)(O)[C@H]1CO1 conformer 3, 0.050 eV
C 0.3273 -2.1641 -1.0259
O -0.7453 -1.3284 -0.6285
C -0.6673 -0.0211 -1.1361
C 0.0701 0.9582 -0.2285
O 1.4003 0.5555 -0.1188
O -0.0253 2.2534 -0.7845
C -0.5688 1.0623 1.1373
C -0.2723 0.0804 2.1679
O 0.3488 1.3796 2.1865
H 0.1181 -3.1505 -0.6220
H 0.3791 -2.2295 -2.1163
H 1.2814 -1.8027 -0.6449
H -1.6863 0.3463 -1.2544
H -0.1799 -0.0046 -2.1181
H 1.7442 0.9963 0.6707
H 0.5658 2.2760 -1.5420
H -1.4995 1.6147 1.1650
H -0.9862 -0.0864 2.9620
H 0.3957 -0.7354 1.9307

19
COCC(O)(O)[C@H]1CO1 conformer 4, 0.052 eV
C -2.1196 0.6072 -1.6002
O -0.8733 0.4994 -0.9511
C -1.0150 -0.0255 0.3421
C 0.3331 -0.0784 1.0403
O 0.1649 -0.7229 2.2884
O 0.7898 1.2230 1.2076
C 1.3444 -0.9133 0.2869
C 2.0721 -0.3489 -0.8380
O 2.6954 -0.4789 0.4544
H -2.5963 -0.3721 -1.7065
H -2.7946 1.2678 -1.0481
H -1.9362 1.0255 -2.5851
H -1.4300 -1.0392 0.3111
H -1.6823 0.6004 0.9485
H -0.2198 -0.0714 2.8813
H 1.7455 1.1545 1.3370
H 1.1984 -1.9835 0.3617
H 2.4710 -1.0099 -1.5948
H 1.8522 0.6663 -1.1356

COCC(O)(O)C=O

1: C1-O2-C3-C4 -178°; O2-C3-C4-O5 -164°; C3-C4-O5-H14 -153°; C3-C4-O6-H15 -124°; C3-C4-C7-O8 128°; hydrogen bond O6-H···O8 2.01 Å, 0.000
2: C1-O2-C3-C4 -84°; O2-C3-C4-O5 80°; C3-C4-O5-H14 143°; C3-C4-O6-H15 33°; C3-C4-C7-O8 -126°; hydrogen bond O5-H···O8 2.10 Å; hydrogen bond O6-H···O2 2.08 Å, 0.002
3: C1-O2-C3-C4 91°; O2-C3-C4-O5 -74°; C3-C4-O5-H14 130°; C3-C4-O6-H15 155°; C3-C4-C7-O8 -130°; hydrogen bond O5-H···O8 2.00 Å, 0.015
4: C1-O2-C3-C4 179°; O2-C3-C4-O5 76°; C3-C4-O5-H14 145°; C3-C4-O6-H15 43°; C3-C4-C7-O8 -126°; hydrogen bond O5-H···O8 2.13 Å; hydrogen bond O6-H···O2 2.10 Å, 0.036
5: C1-O2-C3-C4 180°; O2-C3-C4-O5 63°; C3-C4-O5-H14 -43°; C3-C4-O6-H15 43°; C3-C4-C7-O8 0°; hydrogen bond O6-H···O2 2.27 Å, 0.037

16
COCC(O)(O)C=O conformer 1, 0.000 eV
C 0.4561 -0.9921 -2.2474
O -0.1675 -0.3407 -1.1634
C 0.6083 -0.4133 0.0047
C -0.1803 0.2582 1.1078
O 0.7363 0.5137 2.1502
O -1.2280 -0.5313 1.5476
C -0.7302 1.6052 0.6330
O -1.8982 1.8827 0.7442
H -0.2053 -0.9004 -3.1031
H 1.4192 -0.5300 -2.4826
H 0.6171 -2.0503 -2.0254
H 0.8032 -1.4479 0.3022
H 1.5654 0.1045 -0.1229
H 0.2236 0.5230 2.9634
H -2.0304 0.0023 1.4507
H 0.0106 2.3163 0.2412

16
COCC(O)(O)C=O conformer 2, 0.002 eV
C -0.0026 -1.8339 -1.3437
O 0.8425 -1.3701 -0.2956
C 0.1647 -0.6176 0.6841
C 0.0267 0.8437 0.2477
O -1.0352 0.9660 -0.6426
O 1.2462 1.2749 -0.2903
C -0.1935 1.7678 1.4414
O -1.1269 2.5277 1.4911
H -0.4101 -1.0086 -1.9250
H -0.8255 -2.4212 -0.9315
H 0.6127 -2.4677 -1.9746
H -0.8228 -1.0332 0.8937
H 0.7810 -0.6633 1.5820
H -1.4683 1.8079 -0.4492
H 1.6381 0.5015 -0.7168
H 0.5730 1.7259 2.2292

16
COCC(O)(O)C=O conformer 3, 0.015 eV
C 2.1169 -0.5223 -0.4701
O 0.8466 -1.1530 -0.4911
C 0.0492 -0.8680 0.6322
C -0.8326 0.3425 0.3860
O -0.1135 1.5281 0.4175
O -1.8305 0.3154 1.3847
C -1.5332 0.2268 -0.9691
O -1.5159 1.1351 -1.7633
H 2.6875 -0.8443 0.4044
H 2.0287 0.5631 -0.4578
H 2.6335 -0.8389 -1.3709
H 0.6448 -0.6867 1.5305
H -0.5949 -1.7296 0.8065
H -0.3573 2.0124 -0.3861
H -2.1354 1.2205 1.4948
H -2.0938 -0.7009 -1.1483

16
COCC(O)(O)C=O conformer 4, 0.036 eV
C -0.4348 -2.4809 0.4470
O -0.6383 -1.2192 -0.1519
C 0.2161 -0.2397 0.3838
C -0.0842 1.0602 -0.3503
O -1.2698 1.5867 0.1375
O -0.1074 0.8304 -1.7343
C 1.0515 2.0682 -0.1826
O 0.8545 3.1808 0.2330
H -0.6510 -2.4423 1.5172
H 0.5952 -2.8198 0.3036
H -1.1145 -3.1778 -0.0329
H 0.0392 -0.1038 1.4539
H 1.2634 -0.5237 0.2214
H -1.1798 2.5477 0.1232
H -0.5866 0.0032 -1.8614
H 2.0467 1.7299 -0.5072